Distorted molecules, calculated positions (Å) and forces (kcal/mol/Å, ±0.2). Atoms in the order of the SMILES, hydrogens last

## CC[C@H](CO)c1ccc(C#N)cc1

Energy above the relaxed shape: 6.7 kcal/mol

atom x y z Fx Fy Fz
C1 -1.740 2.161 -0.564 19.9 6.3 38.4
C2 -0.238 2.124 -0.879 -10.3 -6.7 15.5
C3 0.619 1.303 0.138 -25.3 30.2 -11.0
C4 2.092 1.396 -0.247 -14.7 -14.5 19.3
O5 2.914 0.800 0.747 -6.8 -36.6 -8.8
C6 0.122 -0.108 0.216 2.9 -2.3 27.9
C7 -0.273 -0.640 1.458 -4.6 -31.0 -29.9
C8 -0.685 -1.987 1.556 8.8 31.1 20.4
C9 -0.663 -2.790 0.427 -11.1 -13.1 17.7
C10 -1.075 -4.157 0.531 -17.3 -55.9 5.5
N11 -1.428 -5.279 0.631 16.7 51.7 -5.1
C12 -0.276 -2.277 -0.779 11.5 8.7 -32.8
C13 0.111 -0.941 -0.881 5.2 -9.7 -27.3
H14 -1.890 2.620 0.429 1.7 -3.9 -4.9
H15 -2.168 1.167 -0.489 -3.2 -1.3 -8.3
H16 -2.263 2.806 -1.236 -9.7 1.6 -16.4
H17 0.136 3.135 -0.983 4.5 4.9 5.4
H18 -0.152 1.690 -1.843 7.9 -12.2 -24.5
H19 0.444 1.795 1.111 8.4 -7.3 -4.3
H20 2.382 2.422 -0.284 5.2 16.8 -2.3
H21 2.205 0.961 -1.237 7.6 -4.4 -3.6
H22 2.680 -0.166 0.770 9.5 33.9 0.7
H23 -0.235 -0.004 2.297 -1.6 10.2 21.8
H24 -0.972 -2.392 2.526 0.3 1.2 -7.7
H25 -0.244 -2.939 -1.645 -0.9 7.3 4.4
H26 0.442 -0.557 -1.854 -4.6 -5.0 9.6

## CC(=O)Cc1cc(=O)[nH]c(=O)[nH]1

Energy above the relaxed shape: 11.6 kcal/mol

atom x y z Fx Fy Fz
C1 -0.396 -3.036 -0.687 -1.4 12.7 -16.3
C2 0.104 -1.681 -1.258 61.0 -106.1 230.7
O3 -0.169 -1.246 -2.247 -53.9 85.1 -194.8
C4 1.064 -0.954 -0.241 -6.4 8.1 -15.4
C5 0.451 0.338 0.213 3.9 -3.3 0.8
C6 0.335 0.682 1.511 -1.2 1.6 0.1
C7 -0.243 1.964 1.877 0.4 -1.9 0.9
O8 -0.389 2.374 3.010 -0.2 0.7 -0.1
N9 -0.644 2.735 0.786 0.0 0.6 -1.1
C10 -0.568 2.405 -0.551 -0.3 0.3 0.1
O11 -0.976 3.119 -1.437 -0.1 0.0 -0.3
N12 0.027 1.181 -0.784 -0.9 0.5 -0.5
H13 -0.910 -2.893 0.265 0.8 3.8 -1.9
H14 -1.072 -3.465 -1.419 -2.0 -4.6 1.3
H15 0.438 -3.715 -0.502 1.4 3.1 -2.1
H16 1.331 -1.546 0.630 -3.4 -3.5 -2.9
H17 1.970 -0.736 -0.811 1.5 1.2 1.0
H18 0.675 0.037 2.303 0.2 -0.2 0.1
H19 -1.062 3.629 0.992 0.1 -0.1 -0.1
H20 0.007 0.847 -1.737 0.4 2.3 0.5